## Computed heats of reaction (isolated molecules, 298.15 K, ±3 kJ/mol)

reaction,type,heat of reaction (kJ/mol)
CC#CCN(C)C=C[Si](C)(C)C + O → CC#CCN(C)C(O)C[Si](C)(C)C,addition of water to the C=C bond,-38.5
CC#CCN(C)C=C[Si](C)(C)C + ClCl → CC#CCN(C=C[Si](C)(C)C)CCl + Cl,chlorination of a saturated carbon,-132.7
CC#CCN(C)C=C[Si](C)(C)C + [H][H] → CC#CCN(C)CC[Si](C)(C)C,hydrogenation of the C=C bond,-92.4
CC#CCN(C)C=C[Si](C)(C)C + ClCl → CC#CC(Cl)N(C)C=C[Si](C)(C)C + Cl,chlorination of a saturated carbon,-131.1
CC#CCN(C)C=C[Si](C)(C)C + C → CC#CC + CN(C)C=C[Si](C)(C)C,exchange of groups with methane,10.5
CC#CCN(C)C=C[Si](C)(C)C + BrBr → CC#CCN(C)C(Br)C(Br)[Si](C)(C)C,addition of bromine to the C=C bond,-109.9
CC#CCN(C)C=C[Si](C)(C)C + O → CC#CCN(C)CC(O)[Si](C)(C)C,addition of water to the C=C bond,-1.9
CC#CCN(C)C=C[Si](C)(C)C + C → C#CC + CCN(C)C=C[Si](C)(C)C,exchange of groups with methane,19.0
CC(=O)c1nc(C=O)c[nH]1 + ClCl → CC(=O)c1nc(C=O)c(Cl)[nH]1 + Cl,chlorination of the aromatic ring,-101.6
CC(=O)c1nc(C=O)c[nH]1 + CO → COC(O)c1c[nH]c(C(C)=O)n1,addition of methanol to the carbonyl group,-36.5
CC(=O)c1nc(C=O)c[nH]1 + CN → CN=C(C)c1nc(C=O)c[nH]1 + O,imine formation with methylamine,-12.9
CC(=O)c1nc(C=O)c[nH]1 + O[N+](=O)[O-] → CC(=O)c1nc(C=O)c([N+](=O)[O-])[nH]1 + O,nitration of the aromatic ring with nitric acid,-77.9
CC(=O)c1nc(C=O)c[nH]1 + ClCl → O=Cc1c[nH]c(C(=O)CCl)n1 + Cl,chlorination of a saturated carbon,-97.3
CC(=O)c1nc(C=O)c[nH]1 + C → CC=O + Cc1nc(C=O)c[nH]1,exchange of groups with methane,47.6
CC(=O)c1nc(C=O)c[nH]1 + OO → CC(=O)c1nc(C(=O)O)c[nH]1 + O,oxidation of the C(=O)-H group with hydrogen peroxide,-362.6
CC(=O)c1nc(C=O)c[nH]1 + O → CC(O)(O)c1nc(C=O)c[nH]1,hydration of the carbonyl group,-6.9